## Calculated conformers (gas phase, atoms numbered as in the SMILES, hydrogens last, from a machine-learned potential, ±0.1 kcal/mol)

### CC(C)[C@@H](F)c1ccccc1

conformer	shape	relative energy (kcal/mol)
1	C1-C2-C4-F5 179°; C2-C4-C6-C7 102°	0.00
2	C1-C2-C4-F5 -64°; C2-C4-C6-C7 -89°	0.31

### OCc1ccc2ccc(Br)cc2n1

conformer	shape	relative energy (kcal/mol)
1	H14-O1-C2-C3 1°; O1-C2-C3-C4 179°; hydrogen bond O1-H···N13 1.99 Å	0.00
2	H14-O1-C2-C3 -180°; O1-C2-C3-C4 1°	2.65
3	H14-O1-C2-C3 64°; O1-C2-C3-C4 72°	2.82